## Horse cut from gallium nitride, Ga17N17, heated, 1.5 ps at each temperature, computed

| temperature (K) | bonds left from before heating | pieces | outcome |
| --- | --- | --- | --- |
| 300 | 100% | 1 | bends but holds |
| 700 | 100% | 1 | bends but holds |
| 1100 | 100% | 1 | bends but holds |
| 1600 | 84% | 2 | loses a piece |
| 2200 | 73% | 3 | loses a piece |

Pieces at the end of 1600 K: Ga17N15 and N2 (nitrogen)